**Enthalpies of homolysis, calculated (isolated molecules, 298.15 K, ±0.5 kcal/mol)**

**OCCN1CCN=N1**

{"bond": "O-H", "radicals_formed": "[O]CCN1CCN=N1 + [H] (hydrogen atom)", "enthalpy_of_homolysis_kcal_per_mol": 105.8}
{"bond": "C-O", "radicals_formed": "[OH] (hydroxyl radical) + [CH2]CN1CCN=N1", "enthalpy_of_homolysis_kcal_per_mol": 95.8}
{"bond": "C-H", "radicals_formed": "O[CH]CN1CCN=N1 + [H] (hydrogen atom)", "enthalpy_of_homolysis_kcal_per_mol": 94.7}
{"bond": "C-H", "radicals_formed": "OC[CH]N1CCN=N1 + [H] (hydrogen atom)", "enthalpy_of_homolysis_kcal_per_mol": 92.2}
{"bond": "C-H", "radicals_formed": "OCCN1[CH]CN=N1 + [H] (hydrogen atom)", "enthalpy_of_homolysis_kcal_per_mol": 89.9}
{"bond": "C-H", "radicals_formed": "OCCN1C[CH]N=N1 + [H] (hydrogen atom)", "enthalpy_of_homolysis_kcal_per_mol": 81.6}
{"bond": "C-C", "radicals_formed": "[CH2]O + [CH2]N1CCN=N1", "enthalpy_of_homolysis_kcal_per_mol": 81.0}
{"bond": "C-N", "radicals_formed": "[CH2]CO + C1CN=N[N]1", "enthalpy_of_homolysis_kcal_per_mol": 80.4}

**CS(=O)(=O)COC(=O)OCN**

{"bond": "C-H", "radicals_formed": "[CH2]S(=O)(=O)COC(=O)OCN + [H] (hydrogen atom)", "enthalpy_of_homolysis_kcal_per_mol": 104.6}
{"bond": "N-H", "radicals_formed": "CS(=O)(=O)COC(=O)OC[NH] + [H] (hydrogen atom)", "enthalpy_of_homolysis_kcal_per_mol": 104.2}
{"bond": "C-O", "radicals_formed": "CS(=O)(=O)CO[C]=O + NC[O]", "enthalpy_of_homolysis_kcal_per_mol": 103.3}
{"bond": "C-O", "radicals_formed": "CS(=O)(=O)C[O] + NCO[C]=O", "enthalpy_of_homolysis_kcal_per_mol": 100.8}
{"bond": "C-H", "radicals_formed": "CS(=O)(=O)[CH]OC(=O)OCN + [H] (hydrogen atom)", "enthalpy_of_homolysis_kcal_per_mol": 99.3}
{"bond": "C-H", "radicals_formed": "CS(=O)(=O)COC(=O)O[CH]N + [H] (hydrogen atom)", "enthalpy_of_homolysis_kcal_per_mol": 98.4}
{"bond": "C-N", "radicals_formed": "[CH2]OC(=O)OCS(C)(=O)=O + [NH2] (amino radical)", "enthalpy_of_homolysis_kcal_per_mol": 92.4}
{"bond": "C-O", "radicals_formed": "CS(=O)(=O)COC([O])=O + [CH2]N", "enthalpy_of_homolysis_kcal_per_mol": 90.3}
{"bond": "C-O", "radicals_formed": "[CH2]S(C)(=O)=O + NCOC([O])=O", "enthalpy_of_homolysis_kcal_per_mol": 87.6}
{"bond": "C-S", "radicals_formed": "[CH3] (methyl radical) + NCOC(=O)OC[S](=O)=O", "enthalpy_of_homolysis_kcal_per_mol": 72.1}
{"bond": "C-S", "radicals_formed": "C[S](=O)=O + [CH2]OC(=O)OCN", "enthalpy_of_homolysis_kcal_per_mol": 65.6}

**CP(C)(=O)CCS(C)(=O)=O**

{"bond": "C-H", "radicals_formed": "[CH2]S(=O)(=O)CCP(C)(C)=O + [H] (hydrogen atom)", "enthalpy_of_homolysis_kcal_per_mol": 104.0}
{"bond": "C-H", "radicals_formed": "[CH2]P(C)(=O)CCS(C)(=O)=O + [H] (hydrogen atom)", "enthalpy_of_homolysis_kcal_per_mol": 103.1}
{"bond": "C-H", "radicals_formed": "CP(C)(=O)C[CH]S(C)(=O)=O + [H] (hydrogen atom)", "enthalpy_of_homolysis_kcal_per_mol": 98.8}
{"bond": "C-H", "radicals_formed": "CP(C)(=O)[CH]CS(C)(=O)=O + [H] (hydrogen atom)", "enthalpy_of_homolysis_kcal_per_mol": 97.3}
{"bond": "C-C", "radicals_formed": "[CH2]P(C)(C)=O + [CH2]S(C)(=O)=O", "enthalpy_of_homolysis_kcal_per_mol": 94.2}
{"bond": "C-P", "radicals_formed": "[CH3] (methyl radical) + C[P](=O)CCS(C)(=O)=O", "enthalpy_of_homolysis_kcal_per_mol": 87.0}
{"bond": "C-P", "radicals_formed": "C[P](C)=O + [CH2]CS(C)(=O)=O", "enthalpy_of_homolysis_kcal_per_mol": 85.5}
{"bond": "C-S", "radicals_formed": "CP(C)(=O)CC[S](=O)=O + [CH3] (methyl radical)", "enthalpy_of_homolysis_kcal_per_mol": 73.4}
{"bond": "C-S", "radicals_formed": "[CH2]CP(C)(C)=O + C[S](=O)=O", "enthalpy_of_homolysis_kcal_per_mol": 72.7}

**CS(=O)(=O)c1ncc(Br)cn1**

{"bond": "C-H", "radicals_formed": "CS(=O)(=O)c1n[c]c(Br)cn1 + [H] (hydrogen atom)", "enthalpy_of_homolysis_kcal_per_mol": 109.0}
{"bond": "C-H", "radicals_formed": "[CH2]S(=O)(=O)c1ncc(Br)cn1 + [H] (hydrogen atom)", "enthalpy_of_homolysis_kcal_per_mol": 105.2}
{"bond": "C-Br", "radicals_formed": "CS(=O)(=O)c1nc[c]cn1 + [Br] (bromine atom)", "enthalpy_of_homolysis_kcal_per_mol": 81.9}
{"bond": "C-S", "radicals_formed": "[CH3] (methyl radical) + O=[S](=O)c1ncc(Br)cn1", "enthalpy_of_homolysis_kcal_per_mol": 74.4}
{"bond": "C-S", "radicals_formed": "C[S](=O)=O + Brc1cn[c]nc1", "enthalpy_of_homolysis_kcal_per_mol": 73.6}

**COCCC(=O)OC(C)CC(F)F**

{"bond": "C-F", "radicals_formed": "COCCC(=O)OC(C)C[CH]F + [F] (fluorine atom)", "enthalpy_of_homolysis_kcal_per_mol": 121.5}
{"bond": "C-H", "radicals_formed": "[CH2]C(CC(F)F)OC(=O)CCOC + [H] (hydrogen atom)", "enthalpy_of_homolysis_kcal_per_mol": 103.2}
{"bond": "C-H", "radicals_formed": "COCCC(=O)OC(C)[CH]C(F)F + [H] (hydrogen atom)", "enthalpy_of_homolysis_kcal_per_mol": 102.3}
{"bond": "C-H", "radicals_formed": "COCCC(=O)OC(C)C[C](F)F + [H] (hydrogen atom)", "enthalpy_of_homolysis_kcal_per_mol": 101.9}
{"bond": "C-O", "radicals_formed": "COCC[C]=O + CC([O])CC(F)F", "enthalpy_of_homolysis_kcal_per_mol": 101.8}
{"bond": "C-H", "radicals_formed": "COCCC(=O)O[C](C)CC(F)F + [H] (hydrogen atom)", "enthalpy_of_homolysis_kcal_per_mol": 99.9}
{"bond": "C-C", "radicals_formed": "[CH2]C(C)OC(=O)CCOC + F[CH]F", "enthalpy_of_homolysis_kcal_per_mol": 97.0}
{"bond": "C-H", "radicals_formed": "[CH2]OCCC(=O)OC(C)CC(F)F + [H] (hydrogen atom)", "enthalpy_of_homolysis_kcal_per_mol": 96.8}
{"bond": "C-H", "radicals_formed": "CO[CH]CC(=O)OC(C)CC(F)F + [H] (hydrogen atom)", "enthalpy_of_homolysis_kcal_per_mol": 95.9}
{"bond": "C-H", "radicals_formed": "COC[CH]C(=O)OC(C)CC(F)F + [H] (hydrogen atom)", "enthalpy_of_homolysis_kcal_per_mol": 95.5}
{"bond": "C-C", "radicals_formed": "[CH2]COC + CC(CC(F)F)O[C]=O", "enthalpy_of_homolysis_kcal_per_mol": 94.4}
{"bond": "C-C", "radicals_formed": "C[CH]OC(=O)CCOC + [CH2]C(F)F", "enthalpy_of_homolysis_kcal_per_mol": 91.7}
{"bond": "C-O", "radicals_formed": "COCCC([O])=O + C[CH]CC(F)F", "enthalpy_of_homolysis_kcal_per_mol": 91.0}
{"bond": "C-C", "radicals_formed": "COCCC(=O)O[CH]CC(F)F + [CH3] (methyl radical)", "enthalpy_of_homolysis_kcal_per_mol": 90.7}
{"bond": "C-O", "radicals_formed": "C[O] (methoxy radical) + [CH2]CC(=O)OC(C)CC(F)F", "enthalpy_of_homolysis_kcal_per_mol": 86.1}
{"bond": "C-O", "radicals_formed": "[CH3] (methyl radical) + CC(CC(F)F)OC(=O)CC[O]", "enthalpy_of_homolysis_kcal_per_mol": 84.6}
{"bond": "C-C", "radicals_formed": "[CH2]OC + [CH2]C(=O)OC(C)CC(F)F", "enthalpy_of_homolysis_kcal_per_mol": 83.5}

**CC(C)(C)COC(=O)NCC(N)=O**

{"bond": "N-H", "radicals_formed": "CC(C)(C)COC(=O)NCC([NH])=O + [H] (hydrogen atom)", "enthalpy_of_homolysis_kcal_per_mol": 113.3}
{"bond": "N-H", "radicals_formed": "CC(C)(C)COC(=O)[N]CC(N)=O + [H] (hydrogen atom)", "enthalpy_of_homolysis_kcal_per_mol": 108.4}
{"bond": "C-H", "radicals_formed": "[CH2]C(C)(C)COC(=O)NCC(N)=O + [H] (hydrogen atom)", "enthalpy_of_homolysis_kcal_per_mol": 102.7}
{"bond": "C-N", "radicals_formed": "CC(C)(C)COC(=O)NC[C]=O + [NH2] (amino radical)", "enthalpy_of_homolysis_kcal_per_mol": 100.6}
{"bond": "C-N", "radicals_formed": "CC(C)(C)CO[C]=O + [NH]CC(N)=O", "enthalpy_of_homolysis_kcal_per_mol": 100.3}
{"bond": "C-O", "radicals_formed": "CC(C)(C)C[O] + NC(=O)CN[C]=O", "enthalpy_of_homolysis_kcal_per_mol": 99.4}
{"bond": "C-H", "radicals_formed": "CC(C)(C)[CH]OC(=O)NCC(N)=O + [H] (hydrogen atom)", "enthalpy_of_homolysis_kcal_per_mol": 98.9}
{"bond": "C-N", "radicals_formed": "CC(C)(C)COC([NH])=O + [CH2]C(N)=O", "enthalpy_of_homolysis_kcal_per_mol": 93.7}
{"bond": "C-O", "radicals_formed": "[CH2]C(C)(C)C + NC(=O)CNC([O])=O", "enthalpy_of_homolysis_kcal_per_mol": 91.5}
{"bond": "C-C", "radicals_formed": "C[C](C)C (tert-butyl radical) + [CH2]OC(=O)NCC(N)=O", "enthalpy_of_homolysis_kcal_per_mol": 87.8}
{"bond": "C-C", "radicals_formed": "[CH3] (methyl radical) + C[C](C)COC(=O)NCC(N)=O", "enthalpy_of_homolysis_kcal_per_mol": 87.6}
{"bond": "C-H", "radicals_formed": "CC(C)(C)COC(=O)N[CH]C(N)=O + [H] (hydrogen atom)", "enthalpy_of_homolysis_kcal_per_mol": 84.7}
{"bond": "C-C", "radicals_formed": "[CH2]NC(=O)OCC(C)(C)C + N[C]=O", "enthalpy_of_homolysis_kcal_per_mol": 82.3}

**C=CC(OC)OC(=O)C[N+](=O)[O-]**

{"bond": "C-H", "radicals_formed": "[CH]=CC(OC)OC(=O)C[N+](=O)[O-] + [H] (hydrogen atom)", "enthalpy_of_homolysis_kcal_per_mol": 111.7}
{"bond": "C-H", "radicals_formed": "C=[C]C(OC)OC(=O)C[N+](=O)[O-] + [H] (hydrogen atom)", "enthalpy_of_homolysis_kcal_per_mol": 111.4}
{"bond": "C-C", "radicals_formed": "[CH]=C (vinyl radical) + CO[CH]OC(=O)C[N+](=O)[O-]", "enthalpy_of_homolysis_kcal_per_mol": 101.4}
{"bond": "C-H", "radicals_formed": "C=CC(OC)OC(=O)[CH][N+](=O)[O-] + [H] (hydrogen atom)", "enthalpy_of_homolysis_kcal_per_mol": 99.5}
{"bond": "C-O", "radicals_formed": "C=CC([O])OC + O=[C]C[N+](=O)[O-]", "enthalpy_of_homolysis_kcal_per_mol": 98.6}
{"bond": "C-H", "radicals_formed": "[CH2]OC(C=C)OC(=O)C[N+](=O)[O-] + [H] (hydrogen atom)", "enthalpy_of_homolysis_kcal_per_mol": 98.1}
{"bond": "C-H", "radicals_formed": "C=C[C](OC)OC(=O)C[N+](=O)[O-] + [H] (hydrogen atom)", "enthalpy_of_homolysis_kcal_per_mol": 87.8}
{"bond": "C-C", "radicals_formed": "C=CC(OC)O[C]=O + [CH2][N+](=O)[O-]", "enthalpy_of_homolysis_kcal_per_mol": 87.3}
{"bond": "C-O", "radicals_formed": "C=CC([O])OC(=O)C[N+](=O)[O-] + [CH3] (methyl radical)", "enthalpy_of_homolysis_kcal_per_mol": 85.2}
{"bond": "C-O", "radicals_formed": "C=C[CH]OC + [O]C(=O)C[N+](=O)[O-]", "enthalpy_of_homolysis_kcal_per_mol": 79.5}
{"bond": "C-O", "radicals_formed": "C=C[CH]OC(=O)C[N+](=O)[O-] + C[O] (methoxy radical)", "enthalpy_of_homolysis_kcal_per_mol": 75.8}
{"bond": "C-N", "radicals_formed": "[CH2]C(=O)OC(C=C)OC + O=[N+][O-]", "enthalpy_of_homolysis_kcal_per_mol": 52.2}

**O=C(O)CCCC(Cl)OC(F)(F)F**

{"bond": "C-F", "radicals_formed": "O=C(O)CCCC(Cl)O[C](F)F + [F] (fluorine atom)", "enthalpy_of_homolysis_kcal_per_mol": 127.0}
{"bond": "O-H", "radicals_formed": "[O]C(=O)CCCC(Cl)OC(F)(F)F + [H] (hydrogen atom)", "enthalpy_of_homolysis_kcal_per_mol": 110.3}
{"bond": "C-O", "radicals_formed": "O=[C]CCCC(Cl)OC(F)(F)F + [OH] (hydroxyl radical)", "enthalpy_of_homolysis_kcal_per_mol": 110.1}
{"bond": "C-O", "radicals_formed": "[O]C(Cl)CCCC(=O)O + F[C](F)F", "enthalpy_of_homolysis_kcal_per_mol": 101.0}
{"bond": "C-H", "radicals_formed": "O=C(O)C[CH]CC(Cl)OC(F)(F)F + [H] (hydrogen atom)", "enthalpy_of_homolysis_kcal_per_mol": 99.4}
{"bond": "C-H", "radicals_formed": "O=C(O)CC[CH]C(Cl)OC(F)(F)F + [H] (hydrogen atom)", "enthalpy_of_homolysis_kcal_per_mol": 99.0}
{"bond": "C-H", "radicals_formed": "O=C(O)CCC[C](Cl)OC(F)(F)F + [H] (hydrogen atom)", "enthalpy_of_homolysis_kcal_per_mol": 97.8}
{"bond": "C-O", "radicals_formed": "O=C(O)CCC[CH]Cl + [O]C(F)(F)F", "enthalpy_of_homolysis_kcal_per_mol": 95.6}
{"bond": "C-H", "radicals_formed": "O=C(O)[CH]CCC(Cl)OC(F)(F)F + [H] (hydrogen atom)", "enthalpy_of_homolysis_kcal_per_mol": 94.9}
{"bond": "C-C", "radicals_formed": "O=[C]O + [CH2]CCC(Cl)OC(F)(F)F", "enthalpy_of_homolysis_kcal_per_mol": 92.8}
{"bond": "C-C", "radicals_formed": "[CH2]CCC(=O)O + FC(F)(F)O[CH]Cl", "enthalpy_of_homolysis_kcal_per_mol": 92.2}
{"bond": "C-C", "radicals_formed": "[CH2]CC(=O)O + [CH2]C(Cl)OC(F)(F)F", "enthalpy_of_homolysis_kcal_per_mol": 91.2}
{"bond": "C-C", "radicals_formed": "[CH2]C(=O)O + [CH2]CC(Cl)OC(F)(F)F", "enthalpy_of_homolysis_kcal_per_mol": 86.4}
{"bond": "C-Cl", "radicals_formed": "O=C(O)CCC[CH]OC(F)(F)F + [Cl] (chlorine atom)", "enthalpy_of_homolysis_kcal_per_mol": 82.4}